# Reaction enthalpies from bond strengths (computed, gas phase, 298.15 K, bond dissociation enthalpies in kJ/mol, from a machine-learned potential, ±2 kJ/mol)

C#Cc1coc(C=O)n1 + CCl -> C + C#Cc1nc(C=O)oc1Cl; broken H-C in C#Cc1coc(C=O)n1 511.0, C-Cl in CCl 349.7; formed H-C in C 438.0, C-Cl in C#Cc1nc(C=O)oc1Cl 426.9; ΔH 860.7 - 864.9 = -4.2 kJ/mol

C#Cc1coc(CO)n1 + [H][H] -> C#Cc1cocn1 + CO; broken C-C in C#Cc1coc(CO)n1 455.0, H-H in [H][H] 435.4; formed C-H in C#Cc1cocn1 498.9, C-H in CO 401.6; ΔH 890.4 - 900.5 = -10.1 kJ/mol

C#Cc1cocn1 + CCl -> C + C#Cc1coc(Cl)n1; broken H-C in C#Cc1cocn1 498.9, C-Cl in CCl 349.7; formed H-C in C 438.0, C-Cl in C#Cc1coc(Cl)n1 415.8; ΔH 848.6 - 853.8 = -5.2 kJ/mol

C#Cc1nc(-c2ccccc2)co1 + CCl -> Cc1ccccc1 + C#Cc1nc(Cl)co1; broken C-C in C#Cc1nc(-c2ccccc2)co1 527.8, C-Cl in CCl 349.7; formed C-C in Cc1ccccc1 431.1, C-Cl in C#Cc1nc(Cl)co1 418.2; ΔH 877.5 - 849.3 = 28.2 kJ/mol